Bonds broken and formed, computed (isolated molecules, 298.15 K, bond dissociation enthalpies in kJ/mol, machine-learned potential, ±2 kJ/mol):

CSN1CCN(C#N)CC1 + methane (C) -> dimethyl sulfide (CSC) + N#CN1CCNCC1; broken S-N in CSN1CCN(C#N)CC1 260, C-H in methane (C) 438; formed S-C in dimethyl sulfide (CSC) 304, N-H in N#CN1CCNCC1 400; ΔH 698 - 704 = -6 kJ/mol

C#CC(C)CC(C)(C)C + water (O) -> C#CC(C)O + neopentane (CC(C)(C)C); broken C-C in C#CC(C)CC(C)(C)C 318, O-H in water (O) 496; formed C-O in C#CC(C)O 345, C-H in neopentane (CC(C)(C)C) 429; ΔH 814 - 774 = 40 kJ/mol